Calculated isomers of C6H10O4 (isolated molecules, 298.15 K, ±0.8 kJ/mol)

isomer: enthalpy above the lowest of these (kJ/mol)
COCC(=O)/C=C(\O)CO: 0
COCC(=O)/C=C(/O)CO: 27